Bond strengths (computed, isolated molecules, 298.15 K, ±0.5 kcal/mol):

O=C(O)NC(=S)NC1CO1

bond: radicals formed | bond dissociation enthalpy (kcal/mol)
C-O: O=[C]NC(=S)NC1CO1 + hydroxyl radical, [OH] | 111.1
C-H: O=C(O)NC(=S)NC1[CH]O1 + hydrogen atom, [H] | 102.7
C-H: O=C(O)NC(=S)N[C]1CO1 + hydrogen atom, [H] | 102.4
O-H: [O]C(=O)NC(=S)NC1CO1 + hydrogen atom, [H] | 101.3
C-N: [NH]C(=O)O + S=[C]NC1CO1 | 100.6
N-H: O=C(O)NC(=S)[N]C1CO1 + hydrogen atom, [H] | 98.8
N-H: O=C(O)[N]C(=S)NC1CO1 + hydrogen atom, [H] | 96.8
C-N: O=[C]O + [NH]C(=S)NC1CO1 | 94.7
C-N: O=C(O)N[C]=S + [NH]C1CO1 | 94.7
C-N: [NH]C(=S)NC(=O)O + [CH]1CO1 | 90.1

O=C(O)NC(=S)Nc1ccc(Cl)cc1

C-H: O=C(O)NC(=S)Nc1c[c]c(Cl)cc1 + hydrogen atom, [H] | 114.4
C-O: O=[C]NC(=S)Nc1ccc(Cl)cc1 + hydroxyl radical, [OH] | 111.1
C-H: O=C(O)NC(=S)Nc1[c]cc(Cl)cc1 + hydrogen atom, [H] | 108.1
O-H: [O]C(=O)NC(=S)Nc1ccc(Cl)cc1 + hydrogen atom, [H] | 100.1
C-N: [NH]C(=O)O + S=[C]Nc1ccc(Cl)cc1 | 98.3
C-Cl: O=C(O)NC(=S)Nc1cc[c]cc1 + chlorine atom, [Cl] | 97.3
N-H: O=C(O)[N]C(=S)Nc1ccc(Cl)cc1 + hydrogen atom, [H] | 96.0
C-N: [NH]C(=S)NC(=O)O + Clc1cc[c]cc1 | 95.9
N-H: O=C(O)NC(=S)[N]c1ccc(Cl)cc1 + hydrogen atom, [H] | 94.1
C-N: O=[C]O + [NH]C(=S)Nc1ccc(Cl)cc1 | 93.3
C-N: O=C(O)N[C]=S + [NH]c1ccc(Cl)cc1 | 83.6

O=CNC(=S)NC=O

C-N: [NH]C=O + O=CN[C]=S | 99.2
N-H: O=C[N]C(=S)NC=O + hydrogen atom, [H] | 97.2
C-H: O=[C]NC(=S)NC=O + hydrogen atom, [H] | 96.1
C-N: formyl radical, [CH]=O + [NH]C(=S)NC=O | 85.2

O=CNC(=S)Nc1ccco1

C-H: O=CNC(=S)Nc1cc[c]o1 + hydrogen atom, [H] | 120.8
C-H: O=CNC(=S)Nc1c[c]co1 + hydrogen atom, [H] | 120.1
C-H: O=CNC(=S)Nc1[c]cco1 + hydrogen atom, [H] | 117.6
C-N: [NH]C(=S)NC=O + [c]1ccco1 | 103.4
C-N: [NH]C=O + S=[C]Nc1ccco1 | 100.3
N-H: O=C[N]C(=S)Nc1ccco1 + hydrogen atom, [H] | 99.9
C-H: O=[C]NC(=S)Nc1ccco1 + hydrogen atom, [H] | 96.2
C-N: formyl radical, [CH]=O + [NH]C(=S)Nc1ccco1 | 89.8
N-H: O=CNC(=S)[N]c1ccco1 + hydrogen atom, [H] | 85.3
C-N: O=CN[C]=S + [NH]c1ccco1 | 71.1